Heats of reaction (computed, isolated molecules, 298.15 K, machine-learned potential, ±3 kJ/mol)

reaction	ΔH (kJ/mol)
CC(C)COC(=O)O + NCO = CC(C)COC(=O)NCO + O	-35.7
CC(C)COC(=O)NC=O + [H][H] = CC(C)COC(=O)NCO	-39.2
CC(O)CCC(=O)SCOC(F)(F)F = C=CCCC(=O)SCOC(F)(F)F + O	58.4
CC(Cl)CCC(=O)SCOC(F)(F)F = C=CCCC(=O)SCOC(F)(F)F + Cl	77.7
O=C(CCl)COC(=O)c1cccc(Br)c1 + Cl = CC(=O)COC(=O)c1cccc(Br)c1 + ClCl	103.3
CN=C(C)COC(=O)c1cccc(Br)c1 + O = CC(=O)COC(=O)c1cccc(Br)c1 + CN	2.5
CN=CCC1CC1 + COC(C)=O = COC(=O)CN=CCC1CC1 + C	-4.4
CO + O=C(O)CN=CCC1CC1 = COC(=O)CN=CCC1CC1 + O	-15.1
CC1CCN(CO)C(=O)C1 + COC=O = COC(=O)C1CCN(CO)C(=O)C1 + C	-32.5
CO + O=C(O)C1CCN(CO)C(=O)C1 = COC(=O)C1CCN(CO)C(=O)C1 + O	-21.7
C#CC + CCCCOC(C)=O = C#CCCCCOC(C)=O + C	-10.4
C#CCCCC(Cl)OC(C)=O + Cl = C#CCCCCOC(C)=O + ClCl	128.2
C=CC(Cl)CC(c1ccc(C(F)(F)F)cc1)C(C)Cl = C=CC(Cl)CC(C=C)c1ccc(C(F)(F)F)cc1 + Cl	69.8
C=CC(O)CC(C=C)c1ccc(C(F)(F)F)cc1 + Cl = C=CC(Cl)CC(C=C)c1ccc(C(F)(F)F)cc1 + O	-20.0
CCC(Cl)Cc1cccc(Cc2ccccc2)c1 = CCC=Cc1cccc(Cc2ccccc2)c1 + Cl	58.3
CCC=Cc1ccc(Cl)c(Cc2ccccc2)c1 + Cl = CCC=Cc1cccc(Cc2ccccc2)c1 + ClCl	125.8